**Proton affinity by substituent, calculated (gas phase, 298.15 K, from a machine-learned potential, ±0.4 kcal/mol)**

| substituent | molecule | product | proton affinity (kcal/mol) |
| --- | --- | --- | --- |
| H | CC(CN)[N+](=O)[O-] | CC(C[NH3+])[N+](=O)[O-] | 213.1 |
| cyclopropyl | NCC(CC1CC1)[N+](=O)[O-] | [NH3+]CC(CC1CC1)[N+](=O)[O-] | 216.1 |
| 4-pyridyl | NCC(Cc1ccncc1)[N+](=O)[O-] | [NH3+]CC(Cc1ccncc1)[N+](=O)[O-] | 216.2 |
| chloromethyl | NCC(CCCl)[N+](=O)[O-] | [NH3+]CC(CCCl)[N+](=O)[O-] | 216.3 |
| fluoromethyl | NCC(CCF)[N+](=O)[O-] | [NH3+]CC(CCF)[N+](=O)[O-] | 218.1 |
| methylthio | CSCC(CN)[N+](=O)[O-] | CSCC(C[NH3+])[N+](=O)[O-] | 218.4 |